Geometry and vibrations, calculated (isolated molecules, Å, at the energy minimum)

C=C[C@H](C[C@@H](C=C)c1ccc(F)cc1)C(=C)C, C16H19F

36
C=C[C@H](C[C@@H](C=C)c1ccc(F)cc1)C(=C)C C16H19F
C -3.7074 1.3139 -1.0745
C 1.0971 -2.8799 1.9885
C 0.5859 1.7061 2.3516
H 3.0619 -0.3583 2.0763
C 1.1895 0.6524 1.7964
H -4.1067 -0.6110 -1.9114
H 1.6651 -1.3751 -3.9953
H -0.6869 2.5648 -0.2838
C 2.6815 0.5742 1.6568
C -1.0246 0.6220 -1.1198
C 1.3901 -1.2463 -2.9586
C 0.4391 0.2245 -1.1245
H -3.1002 3.1891 -0.2548
H 1.1554 2.5430 2.7338
H 3.1633 1.4081 2.1627
H 1.5536 -2.0864 -2.2984
C -1.9978 -0.2668 -1.5800
C 0.8761 -0.0938 -2.5305
H 1.4265 -3.1480 0.9944
H -0.4915 1.7518 2.4387
H 1.1971 -3.6312 2.7585
H 1.0034 1.1056 -0.8008
H -1.6978 -1.2313 -1.9690
C -2.7756 2.2259 -0.6196
F -5.0099 1.6471 -1.0514
C 0.3868 -0.5386 1.3079
H 0.1255 -1.7849 -0.4177
C 0.5813 -1.6838 2.2694
H 0.7291 0.7093 -3.2452
C -3.3455 0.0687 -1.5583
H 2.9797 0.5973 0.6068
H -0.6688 -0.2528 1.3584
H 0.2741 -1.4734 3.2885
H 1.7653 -1.2002 -0.2122
C 0.7155 -0.9093 -0.1364
C -1.4303 1.8675 -0.6465

Vibrational wavenumbers, cm⁻¹: 30, 45, 49, 78, 87, 92, 108, 125, 162, 194, 200, 227, 242, 302, 322, 344, 400, 417, 424, 440, 462, 492, 531, 538, 564, 591, 644, 645, 676, 727, 736, 768, 813, 831, 847, 853, 917, 932, 934, 936, 955, 960, 978, 982, 995, 1018, 1028, 1032, 1035, 1045, 1047, 1072, 1110, 1138, 1162, 1177, 1212, 1225, 1261, 1264, 1300, 1310, 1318, 1320, 1329, 1331, 1352, 1370, 1397, 1414, 1449, 1453, 1454, 1456, 1486, 1498, 1509, 1549, 1643, 1656, 1684, 1688, 1699, 3018, 3024, 3029, 3037, 3082, 3090, 3127, 3136, 3142, 3143, 3155, 3156, 3179, 3184, 3213, 3214, 3225, 3239, 3240
Zero-point energy: 8.290 eV
Entropy at 298.15 K (vibrations below 60 cm^-1 counted as 60): 555.7 J/(mol K)
Rotational constants (GHz): 0.635, 0.296, 0.260

C#C[C@H]1OCCC[C@@H]1COc1ccccc1OC, C15H18O3

36
C#C[C@H]1OCCC[C@@H]1COc1ccccc1OC C15H18O3
H -4.1296 -2.2689 -0.9760
O 2.3468 1.9463 0.7465
O 0.5535 0.4411 -0.3167
H -4.1814 -1.2434 1.2536
C 4.5385 -0.5369 -0.8790
H -3.8697 0.1590 -0.9457
C -0.4704 -0.3818 -0.8504
H -0.3956 -0.4136 -1.9420
C -1.7922 0.2358 -0.4369
H 3.9567 3.2469 0.5961
C -2.9768 -0.4437 -1.1242
C 3.5756 -1.3497 -1.4420
H 3.8596 -2.2183 -2.0178
H -1.0280 0.4742 1.5600
C 3.3102 2.7877 1.3463
H -0.3714 -1.3974 -0.4594
C 2.8205 0.8885 0.0411
C -3.2916 -1.8007 0.9415
H 4.9212 1.2135 0.3030
C -3.9471 1.7308 1.9188
H -1.7616 1.2914 -0.7128
H -2.3927 -2.5157 -0.8649
C -3.0480 1.0143 1.5554
H 1.4736 -1.6924 -1.7150
C 1.8365 0.0591 -0.5377
H -3.3399 -2.7975 1.3733
O -2.1321 -1.1983 1.5044
C 2.2197 -1.0513 -1.2717
H 5.5877 -0.7589 -1.0080
H -2.8174 -0.4694 -2.2033
H -4.7284 2.3660 2.2561
C -3.2066 -1.8492 -0.5732
H 3.9226 2.2388 2.0641
H 2.7502 3.5595 1.8632
C -1.9536 0.1482 1.0880
C 4.1608 0.5857 -0.1346

Vibrational wavenumbers, cm⁻¹: 22, 31, 50, 92, 102, 115, 137, 153, 181, 210, 225, 259, 264, 311, 319, 349, 367, 390, 449, 468, 499, 531, 540, 577, 583, 596, 613, 639, 672, 699, 742, 750, 784, 812, 845, 849, 873, 884, 901, 919, 974, 978, 1006, 1012, 1043, 1067, 1072, 1079, 1089, 1101, 1148, 1158, 1177, 1181, 1183, 1214, 1228, 1236, 1267, 1268, 1291, 1302, 1318, 1321, 1346, 1364, 1372, 1384, 1387, 1393, 1419, 1433, 1475, 1490, 1493, 1497, 1506, 1514, 1517, 1517, 1554, 1644, 1647, 2165, 3009, 3012, 3019, 3038, 3041, 3060, 3074, 3080, 3086, 3092, 3095, 3115, 3157, 3190, 3205, 3219, 3223, 3459
Zero-point energy: 8.233 eV
Entropy at 298.15 K (vibrations below 60 cm^-1 counted as 60): 544.9 J/(mol K)
Rotational constants (GHz): 0.772, 0.226, 0.189

CSCC(=O)O/N=C\Cc1ccccc1, C11H13NO2S

28
CSCC(=O)O/N=C\Cc1ccccc1 C11H13NO2S
H 0.5332 2.5124 -4.4406
C -0.0575 -1.1052 1.8149
H -0.7952 0.2362 3.3067
H 1.3195 -2.6680 -0.8621
H 0.7474 0.7567 -4.5794
S 1.4432 1.4895 -2.4587
C 0.9180 -2.5392 0.1333
H -0.5086 -2.0549 3.6839
H 0.4988 -0.4577 -0.1602
N -1.9186 1.3620 0.4552
H -2.7509 0.2127 1.8129
C -0.6744 2.5306 -1.1117
C 0.3501 -3.4417 2.2884
O -0.6393 1.8507 0.0705
H 0.7218 3.7666 -2.1314
C -1.8021 0.6264 1.4907
H 0.2070 1.0100 2.0772
C 0.7332 2.8658 -1.5227
O -1.6550 2.7778 -1.7484
C -0.5590 0.2566 2.2431
H -0.6396 1.4085 -3.6815
C 0.4070 1.5602 -3.9306
C -0.1102 -2.1897 2.6864
C 0.4567 -1.2907 0.5299
H 1.3734 3.0051 -0.6552
C 0.8672 -3.6183 1.0113
H 1.2282 -4.5885 0.7014
H 0.3058 -4.2740 2.9766

Vibrational wavenumbers, cm⁻¹: 16, 29, 29, 44, 81, 98, 126, 146, 175, 202, 240, 267, 284, 376, 405, 410, 469, 487, 594, 618, 628, 630, 697, 712, 737, 761, 805, 813, 863, 867, 910, 919, 930, 940, 980, 987, 993, 1010, 1018, 1019, 1050, 1060, 1108, 1132, 1173, 1202, 1222, 1228, 1247, 1282, 1312, 1336, 1351, 1365, 1368, 1457, 1474, 1486, 1490, 1491, 1533, 1633, 1651, 1695, 1830, 3050, 3069, 3082, 3130, 3143, 3152, 3154, 3170, 3171, 3178, 3188, 3197, 3208
Zero-point energy: 6.037 eV
Entropy at 298.15 K (vibrations below 60 cm^-1 counted as 60): 523.0 J/(mol K)
Rotational constants (GHz): 0.856, 0.308, 0.245

CC(=O)O[C@H](Br)CCc1ccc(C)cc1, C12H15BrO2

30
CC(=O)O[C@H](Br)CCc1ccc(C)cc1 C12H15BrO2
H 1.2699 -3.1782 -3.6384
C 0.6668 -1.3962 -2.5985
C 0.1403 0.1152 2.2569
C 1.3489 0.9333 1.8780
O -0.9716 0.9720 2.3451
C 0.4889 -2.4214 -3.6824
C 2.1040 -0.1100 -1.1313
H 2.8007 -1.5928 -2.5111
H -3.0678 2.3076 1.7934
H -1.1248 0.7718 -0.6929
C 1.0092 0.5744 -0.6037
H -3.3027 1.6846 3.4200
C -3.2778 1.4080 2.3673
C -0.2579 0.2566 -1.0882
H 2.2147 0.2713 1.8839
H -1.4231 -0.9510 -2.4197
C 1.1919 1.5834 0.4975
H -4.2304 0.9808 2.0760
H 3.0998 0.1189 -0.7715
O -2.3448 -0.7573 1.8733
H 0.5344 -1.9555 -4.6676
H 0.3427 2.2667 0.5175
C -0.4269 -0.7160 -2.0676
H -0.0691 -0.7044 1.5776
Br 0.4296 -0.7420 3.9937
C -2.1951 0.3966 2.1589
H -0.4752 -2.9193 -3.5964
H 1.5071 1.6973 2.6394
C 1.9354 -1.0772 -2.1140
H 2.0828 2.1827 0.3050

Vibrational wavenumbers, cm⁻¹: 9, 16, 32, 43, 56, 66, 97, 117, 141, 161, 233, 274, 296, 317, 385, 404, 414, 420, 453, 470, 557, 596, 646, 652, 714, 716, 735, 814, 826, 853, 869, 895, 961, 977, 980, 984, 1006, 1033, 1040, 1065, 1071, 1075, 1130, 1133, 1193, 1202, 1213, 1235, 1247, 1250, 1293, 1324, 1344, 1366, 1368, 1400, 1415, 1418, 1444, 1480, 1480, 1486, 1496, 1497, 1502, 1556, 1623, 1666, 1824, 3039, 3050, 3060, 3065, 3098, 3105, 3114, 3128, 3140, 3150, 3161, 3164, 3180, 3182, 3183
Zero-point energy: 6.687 eV
Entropy at 298.15 K (vibrations below 60 cm^-1 counted as 60): 548.5 J/(mol K)
Rotational constants (GHz): 0.670, 0.249, 0.221

CBCl, CH4BCl

7
CBCl CH4BCl
C -0.3198 0.5441 -0.3487
H -0.7713 1.2536 0.3499
B 0.4333 -0.5490 0.4519
H 0.4016 1.1285 -0.9261
H -1.0879 0.1652 -1.0172
H 1.3024 -0.2986 1.2211
Cl 0.0419 -2.2439 0.2692

Vibrational wavenumbers, cm⁻¹: 43, 323, 638, 690, 898, 935, 1039, 1177, 1340, 1462, 1466, 2659, 3023, 3083, 3144
Zero-point energy: 1.359 eV
Entropy at 298.15 K (vibrations below 60 cm^-1 counted as 60): 286.5 J/(mol K)
Rotational constants (GHz): 42.398, 5.145, 4.718

C#C/C=C/C=C/F, C6H5F

12
C#C/C=C/C=C/F C6H5F
C 0.9878 -0.4432 -2.3241
C 0.2934 -0.8054 -1.2467
H 0.5538 1.0797 -0.1969
C -0.5883 -0.2352 0.9724
C 0.1077 0.0946 -0.1312
C -0.9407 1.3883 3.0107
H -1.0402 -1.2164 1.0515
H -1.0845 2.0428 3.8338
H -0.1407 -1.7959 -1.2079
F 1.1596 -1.2756 -3.3569
H 1.4633 0.5151 -2.4732
C -0.7712 0.6512 2.0685

Vibrational wavenumbers, cm⁻¹: 94, 102, 193, 231, 314, 398, 450, 472, 616, 616, 658, 819, 864, 926, 992, 1014, 1150, 1178, 1245, 1316, 1326, 1353, 1648, 1707, 2155, 3166, 3173, 3190, 3215, 3463
Zero-point energy: 2.359 eV
Entropy at 298.15 K (vibrations below 60 cm^-1 counted as 60): 351.1 J/(mol K)
Rotational constants (GHz): 25.931, 0.839, 0.812